Tautomeric equilibria, calculated (isolated molecules, 298.15 K, machine-learned potential, ±1.7 kJ/mol)

tautomer A: tautomer B, ΔH (A to B) (kJ/mol), ΔG (A to B) (kJ/mol)
- N=C(O)C1OCCC1S: NC(=O)C1OCCC1S, -55, -57
- NC(O)=C1OCCC1S: NC(=O)C1OCCC1S, -99, -99
- N=C(O)CC1CCCS1: NC(=O)CC1CCCS1, -51, -50
- NC(O)=CC1CCCS1: NC(=O)CC1CCCS1, -86, -88
- N=C(O)Cn1ccnc1: NC(=O)Cn1ccnc1, -50, -52
- NC(O)=Cn1ccnc1: NC(=O)Cn1ccnc1, -103, -106
- NC(O)=Cn1ncnn1: NC(=O)Cn1ncnn1, -66, -69
- N=C(O)Cn1ncnn1: NC(=O)Cn1ncnn1, -51, -51
- N=C(O)N(N)C1CCC1: NC(=O)N(N)C1CCC1, -63, -65
- N=C(O)N1CCNC1: NC(=O)N1CCNC1, -62, -62
- N=C(O)Nc1ccns1: NC(=O)Nc1ccns1, -66, -66
- N=C(O)N=C1CC=NS1: NC(=O)Nc1ccns1, -108, -110
- N=C(O)N=c1cc[nH]s1: NC(=O)Nc1ccns1, -77, -80
- NC(O)=Nc1ccns1: NC(=O)Nc1ccns1, -49, -49
- NC(=O)N=c1nn[nH]o1: NC(=O)Nc1nnno1, -146, -145
- N=C(O)N=c1[nH]nno1: NC(=O)Nc1nnno1, -86, -89
- NC(=O)N=c1[nH]nno1: NC(=O)Nc1nnno1, -25, -26
- N=C(O)N=c1nn[nH]o1: NC(=O)Nc1nnno1, -210, -210